## Conformers of CNC[P@](C)Sc1nnc([P@](C)CNC(C)=O)[nH]1, computed (isolated molecules, atoms numbered as in the SMILES, hydrogens last, from a machine-learned potential, ±0.4 kJ/mol)

conformer: shape, energy above the lowest (kJ/mol)
- 1: C1-N2-C3-P4 -179°; N2-C3-P4-C5 42°; C3-P4-S6-C7 65°; P4-S6-C7-N8 131°; N9-C10-P11-C12 18°; hydrogen bond N2-H···O17 2.07 Å; hydrogen bond N18-H···N2 1.82 Å, 0.0
- 2: C1-N2-C3-P4 80°; N2-C3-P4-C5 -177°; C3-P4-S6-C7 -93°; P4-S6-C7-N8 -129°; N9-C10-P11-C12 162°; hydrogen bond N18-H···N2 2.01 Å, 6.9
- 3: C1-N2-C3-P4 176°; N2-C3-P4-C5 164°; C3-P4-S6-C7 49°; P4-S6-C7-N8 -79°; N9-C10-P11-C12 82°; hydrogen bond N14-H···N9 2.16 Å, 9.4
- 4: C1-N2-C3-P4 174°; N2-C3-P4-C5 -72°; C3-P4-S6-C7 58°; P4-S6-C7-N8 -82°; N9-C10-P11-C12 -80°; hydrogen bond N18-H···O17 1.82 Å, 10.6
- 5: C1-N2-C3-P4 -159°; N2-C3-P4-C5 73°; C3-P4-S6-C7 -64°; P4-S6-C7-N8 -112°; N9-C10-P11-C12 119°; hydrogen bond N14-H···N9 2.26 Å; hydrogen bond N18-H···N2 1.95 Å, 21.4